**Reaction thermochemistry (calculated, isolated molecules, 298.15 K, from a machine-learned potential, ±0.8 kcal/mol)**

reaction,type,heat of reaction (kcal/mol),Gibbs energy of reaction (kcal/mol)
FC(F)(F)c1cscc1-c1ccccc1 + ClCl → FC(F)(F)c1csc(Cl)c1-c1ccccc1 + Cl,chlorination of the aromatic ring,-24.8,-24.5
FC(F)(F)c1cscc1C(F)(F)F + O[N+](=O)[O-] → O=[N+]([O-])c1scc(C(F)(F)F)c1C(F)(F)F + O,nitration of the aromatic ring with nitric acid,-16.0,-14.4
FC(F)(F)c1cscc1C1CC1 + [H][H] → CCCc1cscc1C(F)(F)F,opening of the three-membered ring with hydrogen,-36.0,-28.3
FC(F)(F)c1cscc1Cc1ccccc1 + O[N+](=O)[O-] → O=[N+]([O-])c1ccc(Cc2cscc2C(F)(F)F)cc1 + O,nitration of the aromatic ring with nitric acid,-29.7,-27.8
FC(F)(F)c1cscc1S + O[N+](=O)[O-] → O=[N+]([O-])c1scc(S)c1C(F)(F)F + O,nitration of the aromatic ring with nitric acid,-16.5,-14.5
Fc1ccsc1 + ClCl → Fc1ccsc1Cl + Cl,chlorination of the aromatic ring,-23.5,-23.2